Reaction thermochemistry (computed, gas phase, 298.15 K, ±0.04 eV)

| reaction | reaction enthalpy (eV) | Gibbs energy of reaction (eV) | log10 K |
| --- | --- | --- | --- |
| CN(C)N1CCC(Cc2ccccc2)C1 + ClCl (chlorine) ⇌ CN(C)N1CCC(Cc2ccc(Cl)cc2)C1 + Cl (hydrogen chloride) | -1.267 | -1.246 | 21.1 |
| CSc1cccc2cc(-c3ccccc3)[nH]c12 + OO (hydrogen peroxide) ⇌ CS(=O)c1cccc2cc(-c3ccccc3)[nH]c12 + O (water) | -2.325 | -2.235 | 37.8 |
| Sc1cc(Br)n[nH]1 + O[N+](=O)[O-] (nitric acid) ⇌ O=[N+]([O-])c1c(Br)n[nH]c1S + O (water) | -1.071 | -0.992 | 16.8 |
| CC(=O)NC1CCCC(CN)C1 + ClCl (chlorine) ⇌ CC(=O)NC1CC(Cl)CC(CN)C1 + Cl (hydrogen chloride) | -1.374 | -1.319 | 22.3 |
| Clc1ccc(-c2ccc(Cl)o2)cc1 + ClCl (chlorine) ⇌ Clc1ccc(-c2cc(Cl)c(Cl)o2)cc1 + Cl (hydrogen chloride) | -1.101 | -1.075 | 18.2 |
| CN(C)c1ccc2nc(C(F)(F)F)[nH]c2c1 + ClCl (chlorine) ⇌ CN(C)c1cc(Cl)c2nc(C(F)(F)F)[nH]c2c1 + Cl (hydrogen chloride) | -1.219 | -1.197 | 20.2 |
| O=C(C=CC(O)c1ccc(Cl)cc1)C1CC1 + C#N (hydrogen cyanide) ⇌ N#CC(O)(C=CC(O)c1ccc(Cl)cc1)C1CC1 | -0.254 | 0.217 | -3.7 |
| CN(C)CC(N)C#N + C (methane) ⇌ C#N (hydrogen cyanide) + CC(N)CN(C)C | 0.286 | 0.271 | -4.6 |
| OOC=CCBr + C=CC=C (1,3-butadiene) ⇌ OOC1CC=CCC1CBr | -1.804 | -1.139 | 19.3 |
| COCC(=O)NCO + ClCl (chlorine) ⇌ COC(Cl)C(=O)NCO + Cl (hydrogen chloride) | -1.290 | -1.253 | 21.2 |
| CC(=O)Oc1nc2ccc(C(C)C)cc2[nH]1 + ClCl (chlorine) ⇌ CC(=O)Oc1nc2ccc(C(C)(C)Cl)cc2[nH]1 + Cl (hydrogen chloride) | -1.356 | -1.298 | 21.9 |
| Fc1ccc(C2CCC=CC2CCl)cc1 + ClCl (chlorine) ⇌ Fc1ccc(C2CCC=CC2(Cl)CCl)cc1 + Cl (hydrogen chloride) | -1.351 | -1.301 | 22.0 |